A relaxed molecule, calculated positions (Å). Atoms in the order of the SMILES, hydrogens last

Positions:
C1 -2.161 -0.265 0.161
Si2 -0.506 -0.212 1.017
C3 0.035 -1.946 1.430
C4 -0.544 0.823 2.560
N5 0.579 0.594 -0.078
C6 0.592 0.404 -1.495
C7 0.952 -0.974 -1.922
N8 1.211 -2.066 -2.201
C9 1.586 1.364 -2.146
O10 2.425 1.972 -1.544
O11 1.402 1.427 -3.470
H12 -2.498 0.731 -0.126
H13 -2.912 -0.694 0.826
H14 -2.134 -0.890 -0.734
H15 -0.682 -2.430 2.095
H16 0.130 -2.558 0.532
H17 1.004 -1.942 1.932
H18 0.455 0.921 2.990
H19 -1.179 0.364 3.319
H20 -0.921 1.824 2.357
H21 1.472 0.933 0.250
H22 -0.388 0.612 -1.931
H23 2.083 2.012 -3.825

Bonds of each atom but hydrogen, with their lengths:
C1: Si2 1.864, H12 1.090, H13 1.091, H14 1.092
Si2: C1 1.864, C3 1.863, C4 1.858, N5 1.740
C3: Si2 1.863, H15 1.091, H16 1.091, H17 1.091
C4: Si2 1.858, H18 1.092, H19 1.091, H20 1.089
N5: Si2 1.740, C6 1.430, H21 1.010
C6: N5 1.430, C7 1.487, C9 1.528, H22 1.093
C7: C6 1.487, N8 1.156
N8: C7 1.156
C9: C6 1.528, O10 1.198, O11 1.338
O10: C9 1.198
O11: C9 1.338, H23 0.965

Double bond: C9=O10
Triple bond: C7#N8

SMILES: C[Si](C)(C)N[C@H](C#N)C(=O)O